# Computed enthalpies of isomers (gas phase, 298.15 K)

## C4H6N2OSi (±1.5 kJ/mol)

isomer	ΔH relative to the lowest isomer listed (kJ/mol)
N#CCO[SiH2]CC#N	0.0
Oc1nccc([SiH3])n1	38.8
N#CC[C@@](O)([SiH3])C#N	138.7
N#CC(O)(C#N)C[SiH3]	152.9

## C9H20N4O (±1 kJ/mol)

isomer	ΔH relative to the lowest isomer listed (kJ/mol)
CC(C)[C@@H]1CCNC[C@H]1N(N)/C=N/O	0.0
CC(C)[C@@H]1CCNC[C@@H]1N(N)/C=N/O	15.5
CC(C)[C@@H]1CCNC[C@H]1N(N)/C=N\O	17.1
CC(C)[C@@H]1CCNC[C@@H]1N(N)/C=N\O	39.1

## C5H7NO2 (±1.5 kJ/mol)

isomer	ΔH relative to the lowest isomer listed (kJ/mol)
CCc1nc(O)co1	0.0
CC(=O)[C@@H]1CC(=O)N1	3.8
CC(=O)C[C@@H](O)C#N	10.2
C=C[C@@H]1C[C@H]1[N+](=O)[O-]	360.0

## C12H20N4O2 (±1.2 kJ/mol)

isomer	ΔH relative to the lowest isomer listed (kJ/mol)
O=C(Nc1cnn[nH]1)[C@@H]1CCCCC[C@H]1CCO	0.0
O=C(Nc1cnn[nH]1)[C@@H]1CCCCC[C@@H]1CCO	3.1

## C3H7FN2O (±1.4 kJ/mol)

isomer	ΔH relative to the lowest isomer listed (kJ/mol)
CNC(=O)[C@@H](N)F	0.0
NC(=O)CNCF	2.2
NCC(=O)NCF	8.1
CCNC(=O)NF	174.7
CO[C@@H]1N[C@@]1(N)F	181.9

## C9H12O3 (±0.9 kJ/mol)

isomer	ΔH relative to the lowest isomer listed (kJ/mol)
C=C/C=C(\CC(C)=O)C(=O)CO	0.0
C=C/C=C(/CC(C)=O)C(=O)CO	14.8

## C9H5ClN2 (±2 kJ/mol)

isomer	ΔH relative to the lowest isomer listed (kJ/mol)
N#Cc1cc2cccc(Cl)c2[nH]1	0.0
C#Cc1ccc2nc(Cl)[nH]c2c1	128.9
C#Cc1nc2ccc(Cl)cc2[nH]1	129.2

## C7H12S2 (±0.8 kJ/mol)

isomer	ΔH relative to the lowest isomer listed (kJ/mol)
C1CC[C@H]2SCS[C@H]2C1	0.0
C1CC[C@@H]2SCS[C@H]2C1	0.2